## Enthalpies of homolysis of CC(=O)Nc1ccc2ccc(C)cc2n1, computed (isolated molecules, 298.15 K, ±0.6 kcal/mol)

| bond | radicals formed | enthalpy of homolysis (kcal/mol) |
| --- | --- | --- |
| C-C | [CH3] (methyl radical) + Cc1ccc2ccc(N[C]=O)nc2c1 | 88.4 |
| C-N | C[C]=O (acetyl radical) + Cc1ccc2ccc([NH])nc2c1 | 87.1 |
| C-N | CC([NH])=O + Cc1ccc2cc[c]nc2c1 | 110.1 |
| C-C | CC(=O)Nc1ccc2cc[c]cc2n1 + [CH3] (methyl radical) | 103.7 |
| C-H | [CH2]C(=O)Nc1ccc2ccc(C)cc2n1 + [H] (hydrogen atom) | 97.9 |
| N-H | CC(=O)[N]c1ccc2ccc(C)cc2n1 + [H] (hydrogen atom) | 104.2 |
| C-H | CC(=O)Nc1[c]cc2ccc(C)cc2n1 + [H] (hydrogen atom) | 114.0 |
| C-H | CC(=O)Nc1c[c]c2ccc(C)cc2n1 + [H] (hydrogen atom) | 112.7 |
| C-H | CC(=O)Nc1ccc2[c]cc(C)cc2n1 + [H] (hydrogen atom) | 112.8 |
| C-H | CC(=O)Nc1ccc2c[c]c(C)cc2n1 + [H] (hydrogen atom) | 113.0 |
| C-H | [CH2]c1ccc2ccc(NC(C)=O)nc2c1 + [H] (hydrogen atom) | 89.2 |
| C-H | CC(=O)Nc1ccc2ccc(C)[c]c2n1 + [H] (hydrogen atom) | 114.8 |